Conformers, computed (gas phase, atoms numbered as in the SMILES, hydrogens last, ±0.4 kJ/mol):

OB(O)[C@@H]1CCc2cncnc21

{"conformer": "1", "shape": "H13-O1-B2-O3 177°; O1-B2-O3-H14 1°; O1-B2-C4-C5 159°; hydrogen bond O1-H···N11 2.14 Å", "relative_energy_kj_per_mol": 0.00}
{"conformer": "2", "shape": "H13-O1-B2-O3 178°; O1-B2-O3-H14 179°; O1-B2-C4-C5 159°; hydrogen bond O1-H···N11 2.12 Å", "relative_energy_kj_per_mol": 13.57}
{"conformer": "3", "shape": "H13-O1-B2-O3 2°; O1-B2-O3-H14 -2°; O1-B2-C4-C5 -133°", "relative_energy_kj_per_mol": 28.85}

O=[N+]([O-])[C@@H]1CCO[C@@H]1/C=N/c1cnccn1

{"conformer": "1", "shape": "O1-N2-C4-C5 70°; O7-C8-C9-N10 -172°; C9-N10-C11-C12 -153°", "relative_energy_kj_per_mol": 0.00}
{"conformer": "2", "shape": "O1-N2-C4-C5 60°; O7-C8-C9-N10 178°; C9-N10-C11-C12 -155°", "relative_energy_kj_per_mol": 0.39}
{"conformer": "3", "shape": "O1-N2-C4-C5 -162°; O7-C8-C9-N10 140°; C9-N10-C11-C12 178°", "relative_energy_kj_per_mol": 1.10}
{"conformer": "4", "shape": "O1-N2-C4-C5 -120°; O7-C8-C9-N10 150°; C9-N10-C11-C12 157°", "relative_energy_kj_per_mol": 2.97}
{"conformer": "5", "shape": "O1-N2-C4-C5 163°; O7-C8-C9-N10 -99°; C9-N10-C11-C12 158°", "relative_energy_kj_per_mol": 3.47}